# Geometry of O=[N+]([O-])OCO, CH3NO4 (calculated, isolated molecules, Å, at the energy minimum)

Rotational constants (GHz): 8.739, 2.739, 2.316

9
O=[N+]([O-])OCO CH3NO4
O -2.3296 0.6481 0.8750
N -1.1776 0.6059 0.5648
O -0.2666 1.3304 0.9045
O -0.8732 -0.4443 -0.3064
C 0.5167 -0.4548 -0.6967
O 1.3527 -0.8779 0.3085
H 0.7692 0.5327 -1.0747
H 0.5198 -1.1996 -1.4842
H 1.4886 -0.1403 0.9093